# Conformers (calculated, gas phase, atoms numbered as in the SMILES, hydrogens last, machine-learned potential, ±0.4 kJ/mol)

## C=C(C)[C@H]1C(=O)OC[C@@H]1SC

conformer: shape | energy above the lowest (kJ/mol)
1: C1-C2-C4-C5 120°; C8-C9-S10-C11 161° | 0.00
2: C1-C2-C4-C5 121°; C8-C9-S10-C11 69° | 2.26
3: C1-C2-C4-C5 -104°; C8-C9-S10-C11 -57° | 3.46
4: C1-C2-C4-C5 -113°; C8-C9-S10-C11 66° | 4.11
5: C1-C2-C4-C5 -113°; C8-C9-S10-C11 -76° | 5.31

## CO/N=C(/[C@H](C)N)n1ncnc1C(=O)OC

1: C1-O2-N3-C4 176°; N3-C4-C5-C6 115°; C4-C5-N7-H24 59°; N3-C4-N8-N9 127°; N11-C12-C13-O14 143° | 0.00
2: C1-O2-N3-C4 179°; N3-C4-C5-C6 -131°; C4-C5-N7-H24 -61°; N3-C4-N8-N9 -133°; N11-C12-C13-O14 41° | 1.37
3: C1-O2-N3-C4 -179°; N3-C4-C5-C6 -112°; C4-C5-N7-H24 178°; N3-C4-N8-N9 100°; N11-C12-C13-O14 168° | 2.37
4: C1-O2-N3-C4 -174°; N3-C4-C5-C6 88°; C4-C5-N7-H24 -56°; N3-C4-N8-N9 -130°; N11-C12-C13-O14 -140° | 6.33

## CO/N=C(\[C@H](C)N)n1ncnc1C(=O)OC

1: C1-O2-N3-C4 179°; N3-C4-C5-C6 -173°; C4-C5-N7-H24 55°; N3-C4-N8-N9 91°; N11-C12-C13-O14 159°; hydrogen bond N7-H···O14 2.25 Å | 0.00
2: C1-O2-N3-C4 -178°; N3-C4-C5-C6 -131°; C4-C5-N7-H24 54°; N3-C4-N8-N9 -133°; N11-C12-C13-O14 49° | 2.05
3: C1-O2-N3-C4 -179°; N3-C4-C5-C6 67°; C4-C5-N7-H24 62°; N3-C4-N8-N9 -118°; N11-C12-C13-O14 -144° | 2.57
4: C1-O2-N3-C4 -180°; N3-C4-C5-C6 -112°; C4-C5-N7-H24 59°; N3-C4-N8-N9 -177°; N11-C12-C13-O14 81°; hydrogen bond N7-H···N9 2.27 Å | 8.19

## C#CCC#CCN

1: C5-C6-N7-H13 -58° | 0.00
2: C5-C6-N7-H13 176° | 5.80
3: C5-C6-N7-H13 -175° | 5.97

## C[C@H]1[C@H](OC(F)(F)F)[C@H](Cl)CN(B(O)O)[C@H]1C(F)F

1: C2-C3-O4-C5 137°; C3-O4-C5-F6 177°; C11-N12-B13-O14 -174°; N12-B13-O14-H28 -179°; N12-B13-O15-H29 -177°; C1 on C2 equatorial; O4 on C3 equatorial; Cl10 on C9 axial; B13 on N12 equatorial; C17 on C16 axial | 0.00
2: C2-C3-O4-C5 136°; C3-O4-C5-F6 -63°; C11-N12-B13-O14 5°; N12-B13-O14-H28 -179°; N12-B13-O15-H29 4°; C1 on C2 equatorial; O4 on C3 equatorial; Cl10 on C9 axial; B13 on N12 equatorial; C17 on C16 axial | 3.13
3: C2-C3-O4-C5 137°; C3-O4-C5-F6 57°; C11-N12-B13-O14 171°; N12-B13-O14-H28 -16°; N12-B13-O15-H29 178°; C1 on C2 equatorial; O4 on C3 equatorial; Cl10 on C9 axial; B13 on N12 equatorial; C17 on C16 axial | 8.08
4: C2-C3-O4-C5 136°; C3-O4-C5-F6 177°; C11-N12-B13-O14 4°; N12-B13-O14-H28 -175°; N12-B13-O15-H29 -176°; C1 on C2 equatorial; O4 on C3 equatorial; Cl10 on C9 axial; B13 on N12 equatorial; C17 on C16 axial | 8.63

## C[C@H]1[C@@H](OC(F)(F)F)[C@H](Cl)CN(B(O)O)[C@@H]1C(F)F

1: C2-C3-O4-C5 -102°; C3-O4-C5-F6 -63°; C11-N12-B13-O14 -3°; N12-B13-O14-H28 -7°; N12-B13-O15-H29 178°; C1 on C2 axial; O4 on C3 equatorial; Cl10 on C9 equatorial; B13 on N12 equatorial; C17 on C16 axial | 0.00
2: C2-C3-O4-C5 -101°; C3-O4-C5-F6 177°; C11-N12-B13-O14 -1°; N12-B13-O14-H28 179°; N12-B13-O15-H29 179°; C1 on C2 axial; O4 on C3 equatorial; Cl10 on C9 equatorial; B13 on N12 equatorial; C17 on C16 axial | 2.07
3: C2-C3-O4-C5 -135°; C3-O4-C5-F6 -177°; C11-N12-B13-O14 -157°; N12-B13-O14-H28 -167°; N12-B13-O15-H29 -170°; C1 on C2 equatorial; O4 on C3 axial; Cl10 on C9 axial; B13 on N12 axial; C17 on C16 equatorial | 11.38